## Calculated geometry (gas phase, Å, at the energy minimum)

48
C15H26N2O5
O -2.17 3.81 -0.50
H 0.67 -4.65 -0.48
N 2.50 0.62 2.33
O 0.24 -0.80 0.88
H -2.64 2.16 -3.07
H -1.43 -2.41 1.96
C -0.31 -2.73 -0.53
H 0.55 -4.73 1.89
H 0.87 3.04 -2.54
C -0.07 2.21 0.34
H -2.44 1.26 -0.75
O 0.39 1.70 2.51
C -0.74 1.82 1.63
C -1.61 1.15 -1.44
C 1.64 1.61 1.78
H -1.33 -2.34 -0.61
C 1.91 2.03 -0.87
H 1.96 -0.23 2.47
H 2.14 -0.52 0.12
H -0.86 -4.64 -1.37
H 0.25 -2.40 -1.41
C 1.12 -0.11 0.01
H 1.37 -2.51 0.79
C -0.46 -4.32 1.83
H 0.74 1.30 -2.57
H -1.40 2.60 2.02
C -0.42 -2.80 1.95
H -2.80 0.41 -3.08
H -1.05 -4.75 2.64
C 0.31 -2.21 0.76
H -1.28 0.87 1.57
H 0.07 -2.50 2.88
N -1.29 3.55 -1.32
C 0.76 2.16 -1.91
H 2.74 1.44 -1.27
H 2.29 3.01 -0.59
O -1.07 -4.73 0.62
H 0.30 3.23 0.51
H -1.29 1.16 -3.60
C -2.11 1.23 -2.88
C -0.57 2.22 -1.10
C -0.35 -4.25 -0.50
C 1.21 1.38 0.33
H 0.83 -0.26 -1.03
H 2.15 2.58 1.86
H -1.16 0.18 -1.25
O -1.00 4.25 -2.27
H 2.83 0.91 3.23
SMILES: CC[C@]1([N+](=O)[O-])CC[C@]2(COC3CCOCC3)[C@@H]1CO[C@H]2N

41
C15H18N6O2
H 1.01 -2.00 -0.66
C -1.60 0.87 3.32
N 0.88 -0.38 -1.92
C -0.72 2.11 3.21
C -1.04 -1.89 -1.36
C -1.63 -2.64 -2.36
H 1.45 -2.40 -3.37
N 2.08 2.67 -0.23
O 1.53 -0.25 3.55
H -0.73 -4.18 -3.58
C 0.69 -2.76 -2.68
C 1.80 1.71 -1.12
H 2.19 1.85 -2.11
N -1.98 -1.47 -0.51
H 0.63 1.12 -3.37
C -0.65 -3.12 -3.38
C 0.19 0.16 -3.09
H 1.09 3.99 2.46
C 0.44 -1.72 -1.55
C 1.61 2.40 0.98
H -0.78 -2.59 -4.33
C 0.70 1.80 2.75
N 1.34 0.93 3.80
H -3.98 -1.88 -0.61
N -2.94 -2.71 -2.16
H -0.65 2.63 4.17
N -3.08 -1.99 -1.04
H -1.19 0.16 4.04
H -1.13 2.81 2.48
H -0.88 0.32 -2.90
C 0.89 1.29 1.34
H 2.55 3.06 2.88
C 1.59 3.03 2.36
C 0.57 0.30 0.43
H 1.09 -3.66 -2.22
H -2.60 1.15 3.65
H 0.30 -0.52 -3.93
H -0.01 -0.57 0.69
O 1.61 1.47 4.87
H -1.69 0.37 2.36
C 1.05 0.53 -0.86
SMILES: CC[C@]1([N+](=O)[O-])Cc2ncc(N(C)[C@@H]3CCc4n[nH]nc43)cc21

49
C18H27NO2S
H -1.27 0.86 1.66
C -0.66 -1.21 -0.03
C 0.18 0.04 0.29
H 1.51 -2.76 0.51
C 0.79 -3.94 2.16
H 0.20 2.25 3.00
H 1.54 -0.14 -1.87
H -0.34 -1.62 -0.99
C -0.12 0.05 -3.20
C 0.69 2.88 0.98
H 2.59 -4.37 1.70
H -1.22 3.80 -1.31
C -1.27 1.64 -1.01
H 2.52 3.61 -1.24
C 0.81 0.63 -2.13
H -2.58 2.99 -2.06
O 1.94 -4.64 2.35
H 1.63 1.50 2.31
N 0.56 -0.45 -4.38
C -1.51 2.90 -1.85
H 1.23 -0.30 0.37
H 1.39 3.67 1.27
C -0.21 0.61 1.66
H 1.28 -1.12 -4.12
H -1.71 -0.93 -0.13
O -2.54 -3.78 3.64
H -0.97 2.88 -2.79
C 1.16 2.21 -0.30
C 0.67 -2.97 1.17
C -0.27 -4.23 3.01
H 1.03 0.30 -4.87
H -0.82 0.82 -3.53
H -2.55 -2.05 1.76
H -1.73 1.80 -0.04
C 0.17 1.14 -0.80
C -1.46 -3.54 2.84
C 1.56 3.13 -1.44
H 2.08 1.65 -0.04
H -2.32 -4.47 4.27
C -0.54 -2.28 1.02
H 0.82 3.90 -1.65
H -0.15 -4.99 3.77
H -0.28 3.36 0.83
C 0.61 1.83 2.08
H -0.10 -0.17 2.41
H -1.83 0.82 -1.47
H -0.71 -0.76 -2.78
C -1.60 -2.57 1.86
S 1.76 2.03 -2.87
SMILES: CC[C@]12[C@H](Cc3cc(O)cc(O)c3)CCC[C@@H]1CS[C@@H]2CN